Deprotonation enthalpies, computed (gas phase, 298.15 K, ±0.02 eV)

COC(=O)N1CCN(N)CC1

ion formed: atom, deprotonation enthalpy (eV)
- COC(=O)N1CCN([NH-])CC1: N, 16.713

COC(=O)N1CCN(NC(C)=O)CC1

- COC(=O)N1CCN([N-]C(C)=O)CC1: N, 15.203
- [CH2-]C(=O)NN1CCN(C(=O)OC)CC1: C, 16.014

COC(=O)N1CCN(O)CC1

- COC(=O)N1CCN([O-])CC1: O, 15.978

COC(=O)N1CCN(OC(C)=O)CC1

- [CH2-]C(=O)ON1CCN(C(=O)OC)CC1: C, 15.880

COC(=O)N1CCN(S(C)(=O)=O)CC1

- [CH2-]S(=O)(=O)N1CCN(C(=O)OC)CC1: C, 15.682

COC(=O)N1CCNCC1

- COC(=O)N1CC[N-]CC1: N, 16.587